**Isomers of C7H12BrNO4S, computed (isolated molecules, 298.15 K, ±1 kJ/mol)**

| isomer | ΔH relative to the lowest isomer listed (kJ/mol) |
| --- | --- |
| NS(=O)(=O)[C@H]1C[C@H](C(=O)O)C[C@@H]1CBr | 0.0 |
| NS(=O)(=O)[C@H]1C[C@H](C(=O)O)C[C@H]1CBr | 12.3 |
| NS(=O)(=O)[C@H]1C[C@@H](C(=O)O)C[C@H]1CBr | 5.6 |
| NS(=O)(=O)[C@H]1C[C@@H](C(=O)O)C[C@@H]1CBr | 0.0 |